**Computed conformers of CC(=O)c1ccccc1/C=C(\B(O)O)[C@@H]1NCNC[C@H]1F (isolated molecules, atoms numbered as in the SMILES, hydrogens last, machine-learned potential, ±0.1 kcal/mol)**

| conformer | shape | ΔE (kcal/mol) |
| --- | --- | --- |
| 1 | C1-C2-C4-C5 18°; C8-C9-C10-C11 46°; C10-C11-B12-O13 35°; C11-B12-O13-H30 -2°; C11-B12-O14-H31 2°; C11 on C15 equatorial; F21 on C20 equatorial; hydrogen bond O14-H···N16 1.94 Å | 0.00 |
| 2 | C1-C2-C4-C5 14°; C8-C9-C10-C11 48°; C10-C11-B12-O13 -151°; C11-B12-O13-H30 -175°; C11-B12-O14-H31 -3°; C11 on C15 axial; F21 on C20 axial; hydrogen bond N16-H···O13 2.22 Å | 3.48 |
| 3 | C1-C2-C4-C5 -147°; C8-C9-C10-C11 -83°; C10-C11-B12-O13 -167°; C11-B12-O13-H30 179°; C11-B12-O14-H31 0°; hydrogen bond N16-H···O13 2.23 Å | 4.26 |
| 4 | C1-C2-C4-C5 148°; C8-C9-C10-C11 104°; C10-C11-B12-O13 138°; C11-B12-O13-H30 1°; C11-B12-O14-H31 4°; C11 on C15 equatorial; F21 on C20 equatorial; hydrogen bond O13-H···N16 2.08 Å | 5.07 |
| 5 | C1-C2-C4-C5 4°; C8-C9-C10-C11 55°; C10-C11-B12-O13 35°; C11-B12-O13-H30 -180°; C11-B12-O14-H31 -175°; C11 on C15 equatorial; F21 on C20 equatorial | 7.99 |